Conformers of CC(C)(C)/C=C/C(=O)OCc1ccco1, computed (gas phase, atoms numbered as in the SMILES, hydrogens last, ±0.4 kJ/mol)

{"conformer": "1", "shape": "C1-C2-C5-C6 -1°; C5-C6-C7-O8 -2°; C6-C7-O9-C10 -179°; C7-O9-C10-C11 82°; O9-C10-C11-C12 -94°", "delta_e_kj_per_mol": 0.0}
{"conformer": "2", "shape": "C1-C2-C5-C6 -123°; C5-C6-C7-O8 -2°; C6-C7-O9-C10 179°; C7-O9-C10-C11 -82°; O9-C10-C11-C12 93°", "delta_e_kj_per_mol": 0.0}
{"conformer": "3", "shape": "C1-C2-C5-C6 2°; C5-C6-C7-O8 -175°; C6-C7-O9-C10 -176°; C7-O9-C10-C11 82°; O9-C10-C11-C12 -95°", "delta_e_kj_per_mol": 2.1}
{"conformer": "4", "shape": "C1-C2-C5-C6 -121°; C5-C6-C7-O8 1°; C6-C7-O9-C10 -180°; C7-O9-C10-C11 179°; O9-C10-C11-C12 105°", "delta_e_kj_per_mol": 2.6}